**Electron affinities of radicals (computed, gas phase, 298.15 K, machine-learned potential, ±0.4 kcal/mol)**

radical: anion; electron affinity (kcal/mol)
O=C([CH]CCO)OO: O=C([CH-]CCO)OO; 58.3
[O]OC(=O)CCCO: O=C(CCCO)O[O-]; 58.5
[O]OC(=O)CCF: O=C(CCF)O[O-]; 61.7
O=C([CH]CF)OO: O=C([CH-]CF)OO; 61.9
[O]OC(=O)CCCl: O=C(CCCl)O[O-]; 63.3